Computed conformers (gas phase, atoms numbered as in the SMILES, hydrogens last, ±0.1 kcal/mol)

C[Si](C)(C)[C@H]1CC[C@]2(C[C@@H](Cl)c3ncns3)CCC[C@H]2N1:

| conformer | shape | ΔE (kcal/mol) |
| --- | --- | --- |
| 1 | C1-Si2-C5-C6 65°; C7-C8-C9-C10 -45°; C8-C9-C10-Cl11 176°; C9-C10-C12-N13 101°; Si2 on C5 equatorial; C9 on C8 axial; C17 on C8 equatorial; C19 on C20 equatorial | 0.00 |
| 2 | C1-Si2-C5-C6 68°; C7-C8-C9-C10 -60°; C8-C9-C10-Cl11 95°; C9-C10-C12-N13 57°; Si2 on C5 equatorial; C9 on C8 axial; C17 on C8 equatorial; C19 on C20 equatorial | 0.46 |
| 3 | C1-Si2-C5-C6 -176°; C7-C8-C9-C10 -46°; C8-C9-C10-Cl11 170°; C9-C10-C12-N13 -53°; Si2 on C5 equatorial; C9 on C8 axial; C17 on C8 equatorial; C19 on C20 equatorial | 1.13 |
| 4 | C1-Si2-C5-C6 -73°; C7-C8-C9-C10 -50°; C8-C9-C10-Cl11 168°; C9-C10-C12-N13 -52°; Si2 on C5 equatorial; C9 on C8 axial; C17 on C8 equatorial; C19 on C20 equatorial | 2.23 |
| 5 | C1-Si2-C5-C6 -56°; C7-C8-C9-C10 -73°; C8-C9-C10-Cl11 -75°; C9-C10-C12-N13 67°; Si2 on C5 equatorial; C9 on C8 axial; C17 on C8 equatorial; C19 on C20 equatorial | 2.55 |

C[Si](C)(C)[C@H]1CC[C@]2(C[C@@H](Cl)c3ncns3)CCC[C@@H]2N1:

| conformer | shape | ΔE (kcal/mol) |
| --- | --- | --- |
| 1 | C1-Si2-C5-C6 166°; C7-C8-C9-C10 177°; C8-C9-C10-Cl11 161°; C9-C10-C12-N13 -32°; Si2 on C5 equatorial; C9 on C8 axial; C17 on C8 equatorial; C19 on C20 axial; hydrogen bond N21-H···N13 2.29 Å | 0.00 |
| 2 | C1-Si2-C5-C6 45°; C7-C8-C9-C10 166°; C8-C9-C10-Cl11 155°; C9-C10-C12-N13 125°; Si2 on C5 equatorial; C9 on C8 axial; C17 on C8 equatorial; C19 on C20 axial | 0.40 |
| 3 | C1-Si2-C5-C6 -57°; C7-C8-C9-C10 63°; C8-C9-C10-Cl11 150°; C9-C10-C12-N13 -12°; Si2 on C5 equatorial; C9 on C8 axial; C17 on C8 equatorial; C19 on C20 axial | 0.81 |
| 4 | C1-Si2-C5-C6 -75°; C7-C8-C9-C10 -64°; C8-C9-C10-Cl11 84°; C9-C10-C12-N13 -40°; Si2 on C5 equatorial; C9 on C8 axial; C17 on C8 equatorial; C19 on C20 axial | 1.89 |
| 5 | C1-Si2-C5-C6 48°; C7-C8-C9-C10 166°; C8-C9-C10-Cl11 -74°; C9-C10-C12-N13 73°; Si2 on C5 equatorial; C9 on C8 axial; C17 on C8 equatorial; C19 on C20 axial | 2.37 |